## Enthalpies of isomers (calculated, isolated molecules, 298.15 K)

### C16H24BrN3OS (±0.3 kcal/mol)

isomer: enthalpy above the lowest of these (kcal/mol)
- C#C[C@]12CCN[C@H]1CN[C@H](/C=N/O)[C@H]2CC[C@H]1C[C@@H](Br)CS1: 0.0
- C#C[C@]12CCN[C@H]1CN[C@H](/C=N/O)[C@@H]2CC[C@H]1C[C@H](Br)CS1: 0.7
- C#C[C@]12CCN[C@H]1CN[C@H](/C=N\O)[C@H]2CC[C@H]1C[C@H](Br)CS1: 2.9
- C#C[C@]12CCN[C@H]1CN[C@H](/C=N\O)[C@H]2CC[C@H]1C[C@@H](Br)CS1: 0.1

### C8H11NO2 (±0.5 kcal/mol)

- C#CCCC(=O)C(=O)CCN: 55.0
- CC[C@H]1COC(=O)[C@@H]1CC#N: 2.5
- C#C[C@H]1CN(C(C)=O)CCO1: 51.3
- C/N=C(\Cc1ccco1)OC: 36.8
- CC(=O)N[C@@H]1C=C[C@@H](O)C=C1: 18.7
- CCc1cc[nH]c1C(=O)OC: 0.0

### C13H17NOS (±0.3 kcal/mol)

- O=C(c1cncs1)[C@H]1CC[C@@H]2CCCC[C@@H]21: 0.6
- O=C(c1cncs1)[C@H]1CC[C@H]2CCCC[C@@H]21: 0.0
- O=C(c1cncs1)[C@H]1CC[C@@H]2CCCC[C@H]21: 0.6
- O=C(c1cncs1)[C@H]1CC[C@H]2CCCC[C@H]21: 1.0

### C9H11BO4 (±0.2 kcal/mol)

- C=CO[C@H](/C=C\B(O)O)c1ccco1: 1.2
- C=CO[C@H](/C=C/B(O)O)c1ccco1: 0.0

### C10H17ClF3NO4Si (±0.3 kcal/mol)

- C[Si@](CCl)(COC(F)(F)F)N1CCOCC[C@@H]1C(=O)O: 1.0
- C[Si@](CCl)(COC(F)(F)F)N1CCOCC[C@H]1C(=O)O: 0.0

### C18H22 (±0.8 kcal/mol)

- Cc1cc(Cc2ccccc2)cc(C(C)(C)C)c1: 0.0
- Cc1ccc(Cc2cccc(C(C)(C)C)c2)cc1: 0.1

### C7H9NS (±0.4 kcal/mol)

- c1cc2c([nH]1)CSCC2: 6.3
- C=C[C@H](SC#N)C(=C)C: 41.1
- CC#CCSCCC#N: 48.7
- C=Cc1ccc(SC)[nH]1: 20.0
- C=Cc1ccc(CN)s1: 21.4
- CCc1ncccc1S: 4.3
- N[C@H](S)c1ccccc1: 5.2
- CSc1ccccc1N: 0.0
- C/N=C/Cc1cccs1: 22.4
- C#CCC[C@H](C#N)SC: 52.0
- C=C(CC)c1nccs1: 14.5
- CSCc1ccccn1: 7.0

### C9H9F2N3O4 (±0.3 kcal/mol)

- CO[C@H](C=O)C(=O)/C(=N\OC(F)F)c1cn[nH]c1: 2.9
- CO[C@H](C=O)C(=O)/C(=N/OC(F)F)c1cn[nH]c1: 0.0